Distorted molecules, calculated positions (Å), relaxed positions (Å), forces (eV/Å, ±0.009) and work on the way back, half of force times distance (eV). Atoms in the order of the SMILES, hydrogens last

C=C(C)/C=C/C=C/C=C/CCO:

{"atoms": ["C", "C", "C", "C", "C", "C", "C", "C", "C", "C", "C", "O", "H", "H", "H", "H", "H", "H", "H", "H", "H", "H", "H", "H", "H", "H", "H", "H"],
 "positions": [[2.053, -2.099, -4.608], [2.205, -1.565, -3.417], [3.57, -1.376, -2.788], [1.018, -1.258, -2.547], [1.043, -0.769, -1.234], [-0.155, -0.48, -0.516], [-0.142, -0.059, 0.751], [-1.299, 0.267, 1.491], [-1.326, 0.663, 2.777], [-2.557, 1.051, 3.511], [-2.7, 2.556, 3.7], [-2.94, 3.172, 2.439], [1.064, -2.229, -5.003], [2.901, -2.309, -5.197], [3.664, -0.243, -2.523], [3.68, -1.896, -1.895], [4.337, -1.555, -3.487], [0.054, -1.434, -3.047], [1.988, -0.562, -0.812], [-1.092, -0.68, -1.027], [0.878, 0.169, 1.224], [-2.284, 0.041, 1.0], [-0.365, 0.893, 3.218], [-3.438, 0.621, 3.044], [-2.421, 0.612, 4.573], [-3.589, 2.731, 4.275], [-1.875, 2.954, 4.194], [-2.209, 2.867, 1.826]],
 "relaxed_positions": [[2.042, -2.073, -4.598], [2.193, -1.573, -3.361], [3.553, -1.312, -2.783], [1.02, -1.274, -2.553], [1.046, -0.783, -1.298], [-0.144, -0.504, -0.532], [-0.129, -0.029, 0.731], [-1.324, 0.244, 1.498], [-1.318, 0.701, 2.761], [-2.548, 1.028, 3.545], [-2.715, 2.538, 3.694], [-2.907, 3.175, 2.444], [1.059, -2.256, -5.008], [2.896, -2.306, -5.218], [3.677, -0.257, -2.537], [3.704, -1.88, -1.864], [4.33, -1.594, -3.491], [0.057, -1.468, -3.015], [1.997, -0.582, -0.816], [-1.1, -0.694, -1.01], [0.825, 0.159, 1.213], [-2.276, 0.049, 1.013], [-0.362, 0.894, 3.24], [-3.429, 0.625, 3.046], [-2.489, 0.586, 4.543], [-3.6, 2.762, 4.286], [-1.846, 2.957, 4.213], [-2.21, 2.87, 1.856]],
 "forces": [[-0.753, 0.163, -0.545], [-0.247, 0.366, 3.051], [-1.414, 3.761, -0.776], [0.454, 0.461, 0.695], [-0.477, -1.034, -3.478], [0.028, -0.544, -0.436], [2.331, 0.94, 0.712], [-2.221, -0.618, 0.391], [0.265, 0.705, -0.893], [0.832, -0.938, 2.35], [-1.604, -1.189, -1.802], [1.448, -0.28, -0.91], [-0.213, -0.186, -0.316], [0.654, -0.378, -0.701], [-0.08, -1.821, -0.29], [0.268, -1.101, 1.451], [0.956, -0.537, -0.686], [0.288, 0.087, 0.416], [0.811, 0.166, 0.656], [-0.029, 0.079, 0.094], [-1.546, -0.473, -0.588], [0.938, 0.332, 0.372], [0.081, -0.074, 0.367], [-0.125, 0.071, 0.033], [-0.572, 0.484, -1.43], [-0.365, 0.239, 0.371], [1.567, 0.789, 0.82], [-1.274, 0.531, 1.069]],
 "work": [[0.004], [0.085], [0.13], [-0.005], [0.118], [0.01], [0.022], [0.036], [0.022], [0.054], [0.028], [0.021], [0.004], [0.005], [0.014], [0.017], [0.008], [0.006], [0.001], [0.0], [0.047], [0.007], [0.004], [0.0], [0.035], [0.008], [0.032], [0.017]]}

Sum of the work: 0.730 eV. Energy above the relaxed shape: 0.744 eV

C=C/C=C(/B(O)O)C(=O)C(N)=O:

{"atoms": ["C", "C", "C", "C", "B", "O", "O", "C", "O", "C", "N", "O", "H", "H", "H", "H", "H", "H", "H", "H"],
 "positions": [[-2.412, 2.403, 0.935], [-1.468, 1.678, 0.83], [-1.332, 0.469, 0.022], [-0.233, -0.382, -0.259], [-0.551, -1.703, -1.359], [-1.835, -1.851, -1.564], [0.384, -2.279, -2.093], [1.041, -0.236, 0.713], [0.922, -0.022, 1.74], [2.39, -0.441, 0.042], [3.294, -0.093, 0.841], [2.501, -0.939, -1.148], [-2.525, 3.219, 1.64], [-3.394, 2.03, 0.336], [-0.537, 1.834, 1.396], [-2.33, 0.379, -0.54], [-1.901, -2.562, -2.271], [1.284, -1.827, -1.787], [4.235, -0.394, 0.593], [2.939, 0.178, 1.958]],
 "relaxed_positions": [[-2.509, 2.364, 0.951], [-1.395, 1.622, 0.862], [-1.35, 0.457, 0.0], [-0.322, -0.408, -0.212], [-0.574, -1.533, -1.297], [-1.888, -1.844, -1.514], [0.374, -2.179, -2.004], [0.898, -0.246, 0.608], [0.873, 0.076, 1.783], [2.301, -0.456, -0.008], [3.277, -0.131, 0.847], [2.496, -0.85, -1.15], [-2.556, 3.235, 1.589], [-3.4, 2.102, 0.395], [-0.523, 1.886, 1.441], [-2.25, 0.286, -0.581], [-1.965, -2.501, -2.21], [1.254, -1.797, -1.84], [4.233, -0.235, 0.563], [3.027, 0.152, 1.777]],
 "forces": [[-11.918, 5.185, -0.36], [11.693, -7.109, 0.133], [-0.381, -1.123, -2.049], [-1.582, -0.115, 0.648], [1.915, 3.784, 1.904], [-2.353, -2.413, -1.78], [2.839, 0.439, 0.668], [-1.58, -4.051, -21.035], [-1.458, 4.154, 19.958], [-2.79, -2.359, -4.927], [3.0, 1.343, 5.532], [0.079, 1.373, 3.299], [0.069, 0.006, -0.38], [2.012, 1.363, 1.382], [-0.451, 0.477, 0.038], [1.67, -0.684, 0.383], [-0.303, 1.324, 1.228], [-1.725, -1.016, -0.825], [-0.153, 0.544, 0.6], [1.419, -1.124, -4.415]],
 "work": [[0.474], [0.628], [0.033], [0.087], [0.359], [0.009], [0.037], [1.238], [0.668], [0.265], [-0.034], [0.058], [0.009], [0.084], [0.01], [0.091], [0.088], [0.032], [0.034], [0.477]]}

Sum of the work: 4.646 eV. Energy above the relaxed shape: 4.521 eV